Heats of reaction (calculated, gas phase, 298.15 K, ±0.4 kcal/mol)

reaction: heat of reaction (kcal/mol)
OCC(O)Cl ⇌ O=CC(O)Cl + [H][H] (hydrogen): 21.6
OCC(O)Cl + C (methane) ⇌ CC(O)Cl + CO (methanol): 7.1
OCC(O)Cl ⇌ O=C(Cl)CO + [H][H] (hydrogen): 13.9
OCC(O)Cl ⇌ OC=CO + Cl (hydrogen chloride): 15.7
OCC(O)Cl + ClCl (chlorine) ⇌ OCC(O)(Cl)Cl + Cl (hydrogen chloride): -27.4
OCC(O)Cl + ClCl (chlorine) ⇌ OC(Cl)C(O)Cl + Cl (hydrogen chloride): -30.8
OCC(O)Cl + O (water) ⇌ OCC(O)O + Cl (hydrogen chloride): -0.2
OCC(O)Cl ⇌ C=C(O)Cl + O (water): 11.1